## Enthalpies of homolysis of O=C1CC1c1ccco1, calculated (isolated molecules, 298.15 K, some bonds left out, ±2 kJ/mol)

bond	radicals formed	enthalpy of homolysis (kJ/mol)
C-H	O=C1CC1c1[c]cco1 + [H] (hydrogen atom)	505
C-H	O=C1CC1c1c[c]co1 + [H] (hydrogen atom)	502
C-H	O=C1CC1c1cc[c]o1 + [H] (hydrogen atom)	501
C-H	O=C1C[C]1c1ccco1 + [H] (hydrogen atom)	365